**Effects of one substituent (computed, isolated molecules, 298.15 K, machine-learned potential, ±0.6 kcal/mol)**

Bond dissociation enthalpy

substituent	molecule	product	bond dissociation enthalpy (kcal/mol)
methoxycarbonyl	COC(=O)C(CO)CSC	COC(=O)C([CH]O)CSC + [H]	93.8
H	CSCCCO	CSCC[CH]O + [H]	94.1
hydroxymethyl	CSCC(CO)CO	CSCC([CH]O)CO + [H]	94.2
methoxy	COC(CO)CSC	COC([CH]O)CSC + [H]	94.5
hydroxy	CSCC(O)CO	CSCC(O)[CH]O + [H]	95.3
methyl	CSCC(C)CO	CSCC(C)[CH]O + [H]	96.3

substituent	molecule	product	bond dissociation enthalpy (kcal/mol)
carboxy	CC(=O)NCOC(=O)C(N)C(=O)O	CC(=O)NCOC(=O)[C](N)C(=O)O + [H]	74.4
aminomethyl	CC(=O)NCOC(=O)C(N)CN	CC(=O)NCOC(=O)[C](N)CN + [H]	76.2
cyclopropyl	CC(=O)NCOC(=O)C(N)C1CC1	CC(=O)NCOC(=O)[C](N)C1CC1 + [H]	78.3
dimethylamino	CC(=O)NCOC(=O)C(N)N(C)C	CC(=O)NCOC(=O)[C](N)N(C)C + [H]	78.9
methylsulfonyl	CC(=O)NCOC(=O)C(N)S(C)(=O)=O	CC(=O)NCOC(=O)[C](N)S(C)(=O)=O + [H]	80.1
trifluoromethyl	CC(=O)NCOC(=O)C(N)C(F)(F)F	CC(=O)NCOC(=O)[C](N)C(F)(F)F + [H]	82.2
nitro	CC(=O)NCOC(=O)C(N)[N+](=O)[O-]	CC(=O)NCOC(=O)[C](N)[N+](=O)[O-] + [H]	82.3
bromo	CC(=O)NCOC(=O)C(N)Br	CC(=O)NCOC(=O)[C](N)Br + [H]	86.1

Hydrolysis of the C(=O)-N bond with O

substituent	molecule	product	reaction enthalpy (kcal/mol)
methyl	C#CCNC(=O)CC	C#CCN + CCC(=O)O	3.9
H	C#CCNC(C)=O	C#CCN + CC(=O)O	4.2
cyclopropyl	C#CCNC(=O)CC1CC1	C#CCN + O=C(O)CC1CC1	5.3
hydroxy	C#CCNC(=O)CO	C#CCN + O=C(O)CO	5.4
difluoromethyl	C#CCNC(=O)CC(F)F	C#CCN + O=C(O)CC(F)F	5.6
acetoxy	C#CCNC(=O)COC(C)=O	C#CCN + CC(=O)OCC(=O)O	5.9
cyano	C#CCNC(=O)CC#N	C#CCN + N#CCC(=O)O	7.9
chloro	C#CCNC(=O)CCl	C#CCN + O=C(O)CCl	8.4